# Reaction enthalpies from bond strengths (computed, gas phase, 298.15 K, bond dissociation enthalpies in kJ/mol, from a machine-learned potential, ±2 kJ/mol)

CC#CC1C=CCC=C1 + Br -> BrC1C=CCC=C1 + C#CC: ΔH 14.1 kJ/mol
  broken: C-C in CC#CC1C=CCC=C1 408.7, Br-H in Br 364.7
  formed: C-Br in BrC1C=CCC=C1 201.2, C-H in C#CC 558.1

CC(C)C1C=CCC=C1 + F -> CC(C)C1C=CC(F)C=C1 + [H][H]: ΔH 77.2 kJ/mol
  broken: C-H in CC(C)C1C=CCC=C1 316.2, F-H in F 570.3
  formed: C-F in CC(C)C1C=CC(F)C=C1 373.9, H-H in [H][H] 435.4

COC1C=CCC=C1 + O -> COO + C1=CCC=CC1: ΔH 253.6 kJ/mol
  broken: O-C in COC1C=CCC=C1 257.9, O-H in O 496.4
  formed: O-O in COO 184.3, C-H in C1=CCC=CC1 316.4